Calculated heats of reaction (isolated molecules, 298.15 K, from a machine-learned potential, ±3 kJ/mol):

reaction	heat of reaction (kJ/mol)
N#Cc1ccnc(CO)c1 + O[N+](=O)[O-] → N#Cc1cc(CO)ncc1[N+](=O)[O-] + O	-89.2
N#Cc1ccnc(CO)c1 + ClCl → N#Cc1ccnc(C(O)Cl)c1 + Cl	-136.6
CC(=O)Nc1ccc2cc(CN)oc2c1 + ClCl → CC(=O)Nc1cc(Cl)c2cc(CN)oc2c1 + Cl	-123.1
CC(=O)Nc1ccc2cc(CN)oc2c1 + O[N+](=O)[O-] → CC(=O)Nc1ccc2c([N+](=O)[O-])c(CN)oc2c1 + O	-121.1